## Computed reaction enthalpies from bond strengths (gas phase, 298.15 K, bond dissociation enthalpies in kJ/mol, ±2 kJ/mol)

COc1nc(CN)cs1 + N (ammonia) → NCc1csc(N)n1 + CO (methanol)
Broken: C-O in COc1nc(CN)cs1 436, N-H in N (ammonia) 449
Formed: C-N in NCc1csc(N)n1 442, O-H in CO (methanol) 438
ΔH = 885 - 880 = 5 kJ/mol

COCPC + [H][H] (hydrogen) → CPC + CO (methanol)
Broken: C-O in COCPC 331, H-H in [H][H] (hydrogen) 435
Formed: C-H in CPC 408, O-H in CO (methanol) 438
ΔH = 766 - 846 = -80 kJ/mol

CCCC(O)C(N)=O + OO (hydrogen peroxide) → CCCO (1-propanol) + NC(=O)C(O)O
Broken: C-C in CCCC(O)C(N)=O 319, O-O in OO (hydrogen peroxide) 210
Formed: C-O in CCCO (1-propanol) 393, C-O in NC(=O)C(O)O 366
ΔH = 529 - 759 = -230 kJ/mol

CCc1cnncn1 + C (methane) → Cc1cnncn1 + CC (ethane)
Broken: C-C in CCc1cnncn1 412, C-H in C (methane) 438
Formed: C-C in Cc1cnncn1 416, C-H in CC (ethane) 423
ΔH = 850 - 839 = 11 kJ/mol